# Geometry, calculated (isolated molecules, Å, at the energy minimum)

32
C14H15NO2
H -0.468 2.591 -1.813
C 1.870 2.448 2.581
H -2.082 -3.281 -0.387
H 1.440 0.511 1.897
C -1.642 -1.377 -1.303
H -1.809 -0.812 -0.398
C -1.811 -2.754 -1.288
H 0.886 2.310 5.175
H 3.611 2.422 3.792
O -2.082 -5.446 -1.390
H -0.912 -0.945 -4.582
H 2.615 0.984 3.924
H 2.454 2.405 5.982
H 0.254 0.037 -0.208
C -1.294 -0.707 -2.483
C -1.104 0.748 -2.538
O -1.676 -5.509 -3.517
C -0.508 1.526 -1.611
N -1.812 -4.914 -2.458
C -1.321 -2.829 -3.663
H 0.563 3.036 0.308
C -1.638 -3.459 -2.468
C 1.909 2.670 5.077
H 1.769 3.512 2.378
C 2.577 2.071 3.841
C -1.160 -1.453 -3.661
H 1.876 3.757 5.011
C 1.348 1.576 1.706
C 0.662 1.971 0.496
H -1.206 -3.414 -4.562
H -1.456 1.227 -3.443
C 0.146 1.098 -0.395
SMILES: CC/C=C/C=C/C=C\c1ccc([N+](=O)[O-])cc1

32
C14H15NO2
C 0.147 -2.115 -3.509
C 0.210 1.059 2.407
C -0.436 -4.308 -4.570
C 0.322 3.468 2.149
H -0.774 0.150 -2.485
C -0.531 2.509 4.208
C 0.678 -3.402 -4.050
C -0.217 3.605 3.419
C -0.264 -0.028 -0.466
C 0.254 -1.725 -2.230
O -0.169 5.901 3.233
H 1.374 -3.191 -4.866
H -0.937 2.660 5.196
C 0.536 2.191 1.651
H 0.781 -2.368 -1.535
H 0.513 -1.806 0.493
N -0.445 4.951 3.952
C 0.434 -0.307 1.919
H -0.379 -1.471 -4.208
O -0.899 5.044 5.083
H 0.740 -1.021 2.675
H 1.246 -3.915 -3.273
H -0.029 -5.227 -4.989
H 0.990 2.071 0.678
H -0.712 0.935 -0.261
H 0.575 4.348 1.580
C -0.306 1.241 3.697
C -0.296 -0.477 -1.741
H -0.541 0.374 4.299
C 0.271 -0.765 0.660
H -1.122 -4.572 -3.766
H -1.011 -3.809 -5.350
SMILES: CC/C=C/C=C\C=C/c1ccc([N+](=O)[O-])cc1

32
C14H15NO2
C -3.618 1.419 -1.054
H 6.211 -1.434 1.959
C 4.198 -2.144 1.559
H 4.119 -1.660 0.585
C -3.930 2.175 -2.174
H 0.446 -2.221 3.315
C 0.459 -1.689 2.371
H -2.922 -0.049 0.993
C 5.227 -1.418 2.425
O -2.362 3.375 -5.120
N -3.256 3.191 -4.306
H 1.806 -1.122 0.745
C -0.703 -1.152 1.935
H -4.377 1.243 -0.304
H 4.936 -0.379 2.576
H -0.014 -0.253 0.082
H 5.310 -1.888 3.405
H -1.587 -1.282 2.548
C -2.338 0.883 -0.868
C -1.369 1.120 -1.855
H -0.924 2.061 -3.741
C 2.852 -2.186 2.206
H -4.913 2.596 -2.320
H 4.542 -3.166 1.380
C -2.942 2.391 -3.120
C -0.881 -0.406 0.712
C 1.741 -1.631 1.699
C -1.662 1.872 -2.978
H -0.374 0.713 -1.747
C -2.070 0.108 0.340
O -4.393 3.628 -4.412
H 2.789 -2.693 3.166
SMILES: CC/C=C/C=C\C=C\c1ccc([N+](=O)[O-])cc1

34
C11H20O2Si
C 0.893 2.317 -0.665
H -0.005 2.747 -0.222
H 2.629 0.982 -3.129
H -2.257 -0.364 -0.130
C 0.168 -1.081 -0.119
C 0.429 -0.894 1.206
H -0.471 -1.108 3.785
O -1.764 0.303 -0.616
C -2.292 -0.899 2.660
C -0.058 0.190 2.116
H 1.681 -2.188 2.568
H 2.020 -3.641 0.280
H 1.471 3.128 -1.111
C -0.568 1.822 -3.315
H 1.492 1.876 0.133
H -0.824 1.088 -4.081
O 0.797 -2.209 -0.576
H -1.497 2.221 -2.909
H 0.802 0.673 2.584
C -0.593 -0.322 -1.153
H -2.928 -1.284 3.455
C 1.466 -2.743 0.480
C -0.990 -0.336 3.212
H 1.741 -0.520 -3.383
C 1.274 -1.994 1.590
H -2.851 -0.124 2.132
H -2.095 -1.716 1.964
H -0.576 0.950 1.532
H 2.567 -0.235 -1.852
H -1.208 0.476 3.907
C 1.989 0.243 -2.644
H -0.865 -1.042 -1.936
Si 0.453 1.049 -1.959
H -0.029 2.637 -3.800
SMILES: CCCc1ccoc1[C@@H](O)[Si](C)(C)C

37
C13H17F5OSi
C -0.227 -0.454 0.017
H -2.422 -2.646 1.470
C 2.781 0.510 1.255
H -0.597 1.582 -3.430
H 2.928 -0.148 0.402
F -2.171 3.244 -2.356
F -1.519 2.503 -0.446
H 1.271 1.742 2.119
C 2.052 -0.099 -2.180
H 2.616 0.709 -1.723
C -0.612 -1.268 -2.878
C -1.683 2.156 -1.744
H -1.699 -1.199 -2.836
F -2.655 1.233 -1.770
C -1.118 -1.334 2.555
H -1.656 -1.887 -0.716
H -2.377 -1.078 4.310
C -0.146 -0.347 2.446
H 0.276 0.086 3.345
H 0.345 2.438 -2.217
F -2.139 -2.993 3.873
H 3.541 1.289 1.238
C -1.612 -1.743 3.911
H 0.509 2.466 0.127
C -1.662 -1.881 1.403
H -0.323 -2.293 -2.640
C 1.400 1.136 1.217
C -0.412 1.667 -2.357
C 0.306 0.090 1.203
O 1.337 1.980 0.076
F -0.587 -1.762 4.804
H -0.310 -1.074 -3.909
Si 0.236 -0.022 -1.766
H 2.894 -0.077 2.165
C -1.215 -1.441 0.163
H 2.167 -0.031 -3.264
H 2.481 -1.052 -1.867
SMILES: C[C@@H](O)c1cc(C(F)F)ccc1[Si](C)(C)CC(F)(F)F

21
C9H9ClO2
H -2.059 0.969 -0.465
O -2.085 2.172 1.677
H -1.636 2.579 -1.011
C -0.968 2.145 0.924
H -0.346 -3.498 -0.926
C 1.742 -1.526 0.877
H 1.863 0.607 0.718
C -1.254 1.701 -0.484
H 0.800 1.869 -1.075
C 1.384 -0.290 0.350
C 0.405 -0.186 -0.637
C 1.109 -2.669 0.410
C -0.013 1.153 -1.184
Cl 1.548 -4.214 1.061
C 0.131 -2.596 -0.572
C -0.213 -1.353 -1.088
H 2.501 -1.605 1.640
H -0.970 -1.293 -1.859
H -0.230 1.058 -2.248
O 0.108 2.475 1.351
H -1.820 2.502 2.545
SMILES: O=C(O)CCc1ccc(Cl)cc1